Calculated reaction enthalpies from bond strengths (gas phase, 298.15 K, bond dissociation enthalpies in kcal/mol, machine-learned potential, ±0.5 kcal/mol)

C=CCCC(=NO)c1ccco1 + [H][H] (hydrogen) → C=CCC (1-butene) + ON=Cc1ccco1; broken C-C in C=CCCC(=NO)c1ccco1 97.0, H-H in [H][H] (hydrogen) 104.1; formed C-H in C=CCC (1-butene) 101.6, C-H in ON=Cc1ccco1 105.3; ΔH 201.1 - 206.9 = -5.8 kcal/mol

C=CCCC(C#CC)=NO + S (hydrogen sulfide) → C=CCCS + CC#CC=NO; broken C-C in C=CCCC(C#CC)=NO 92.8, S-H in S (hydrogen sulfide) 90.9; formed C-S in C=CCCS 75.4, C-H in CC#CC=NO 100.1; ΔH 183.7 - 175.5 = 8.2 kcal/mol

CC#CC(CCC#N)=NO + [H][H] (hydrogen) → CC#CC=NO + CCC#N; broken C-C in CC#CC(CCC#N)=NO 93.2, H-H in [H][H] (hydrogen) 104.1; formed C-H in CC#CC=NO 100.1, C-H in CCC#N 102.9; ΔH 197.3 - 203.0 = -5.7 kcal/mol

CC#CCC(=NO)C(C)C + [H][H] (hydrogen) → CC#CCC(CC)=NO + C (methane); broken C-C in CC#CCC(=NO)C(C)C 76.4, H-H in [H][H] (hydrogen) 104.1; formed C-H in CC#CCC(CC)=NO 87.3, C-H in C (methane) 104.7; ΔH 180.5 - 192.0 = -11.5 kcal/mol

CC#CCC=NO + C (methane) → CC#CCC(C)=NO + [H][H] (hydrogen); broken C-H in CC#CCC=NO 106.2, C-H in C (methane) 104.7; formed C-C in CC#CCC(C)=NO 99.3, H-H in [H][H] (hydrogen) 104.1; ΔH 210.9 - 203.4 = 7.5 kcal/mol

CC(=NO)C(=O)O + BrBr (bromine) → CC(Br)=NO + O=C(O)Br; broken C-C in CC(=NO)C(=O)O 96.8, Br-Br in BrBr (bromine) 46.0; formed C-Br in CC(Br)=NO 75.6, C-Br in O=C(O)Br 68.8; ΔH 142.8 - 144.4 = -1.6 kcal/mol

CC(=NO)C(C)C + N (ammonia) → CC(=NO)C(C)CN + [H][H] (hydrogen); broken C-H in CC(=NO)C(C)C 101.7, N-H in N (ammonia) 107.2; formed C-N in CC(=NO)C(C)CN 86.2, H-H in [H][H] (hydrogen) 104.1; ΔH 208.9 - 190.3 = 18.6 kcal/mol

CC(=NO)C(F)F + CCl (chloromethane) → C (methane) + CC(=NO)C(F)(F)Cl; broken H-C in CC(=NO)C(F)F 94.4, C-Cl in CCl (chloromethane) 83.6; formed H-C in C (methane) 104.7, C-Cl in CC(=NO)C(F)(F)Cl 75.8; ΔH 178.0 - 180.5 = -2.5 kcal/mol

CC(=NO)C1CC1 + S (hydrogen sulfide) → SC1CC1 (mercaptocyclopropane) + CC=NO; broken C-C in CC(=NO)C1CC1 105.8, S-H in S (hydrogen sulfide) 90.9; formed C-S in SC1CC1 (mercaptocyclopropane) 83.5, C-H in CC=NO 104.1; ΔH 196.7 - 187.6 = 9.1 kcal/mol